Isomers of C5H4BrNO3, computed (gas phase, 298.15 K, machine-learned potential, ±0.5 kcal/mol)

isomer	relative enthalpy (kcal/mol)
C=C/C=C(\Br)C(=O)[N+](=O)[O-]	105.8
CC(=O)Oc1cc(Br)on1	47.6
NC(=O)c1cc(O)c(Br)o1	19.7
O=C[C@@H]1C(=O)NC(=O)[C@H]1Br	0.0